# Conformers of NC[C@@]12CCCNC[C@@]1(S(N)(=O)=O)CCC[C@H]2F, computed (isolated molecules, atoms numbered as in the SMILES, hydrogens last, machine-learned potential, ±0.1 kcal/mol)

conformer,shape,ΔE (kcal/mol)
1,H19-N1-C2-C3 -175°; N1-C2-C3-C4 25°; C8-C9-S10-N11 -53°; C9-S10-N11-H32 33°; C2 on C3 axial; C4 on C3 equatorial; C8 on C9 equatorial; S10 on C9 axial; F18 on C17 equatorial; hydrogen bond N11-H···N7 1.95 Å,0.00
2,H19-N1-C2-C3 55°; N1-C2-C3-C4 30°; C8-C9-S10-N11 -54°; C9-S10-N11-H32 -92°; C2 on C3 axial; C4 on C3 equatorial; C8 on C9 equatorial; S10 on C9 axial; F18 on C17 equatorial; hydrogen bond N11-H···N7 1.96 Å,1.03
3,H19-N1-C2-C3 -63°; N1-C2-C3-C4 29°; C8-C9-S10-N11 67°; C9-S10-N11-H32 111°; C2 on C3 axial; C4 on C3 equatorial; C8 on C9 equatorial; S10 on C9 axial; F18 on C17 equatorial; hydrogen bond N7-H···O13 2.14 Å,1.74
4,H19-N1-C2-C3 -175°; N1-C2-C3-C4 27°; C8-C9-S10-N11 -46°; C9-S10-N11-H32 125°; C2 on C3 axial; C4 on C3 equatorial; C8 on C9 equatorial; S10 on C9 axial; F18 on C17 equatorial,3.28
5,H19-N1-C2-C3 70°; N1-C2-C3-C4 26°; C8-C9-S10-N11 -169°; C9-S10-N11-H32 120°; C2 on C3 axial; C4 on C3 equatorial; C8 on C9 equatorial; S10 on C9 axial; F18 on C17 equatorial; hydrogen bond N7-H···O12 2.16 Å,4.46